**Heats of reaction (computed, gas phase, 298.15 K, ±3 kJ/mol)**

reaction	type	ΔH (kJ/mol)
CSC1CCC(C=O)S1 + CN (methylamine) ⇌ CN=CC1CCC(SC)S1 + O (water)	imine formation with methylamine	-22.5
CSC1CCC(C=O)S1 + NO (hydroxylamine) ⇌ CSC1CCC(C=NO)S1 + O (water)	oxime formation	-53.8
CSC1CCC(C=O)S1 + O (water) ⇌ CSC1CCC(C(O)O)S1	hydration of the carbonyl group	-39.3
CSC1CCC(C=O)S1 + OO (hydrogen peroxide) ⇌ CSC1CCC(C=O)S1=O + O (water)	oxidation of the sulfur atom with hydrogen peroxide	-208.9
CSC1CCC(C=O)S1 + [H][H] (hydrogen) ⇌ CSC1CCC(CO)S1	hydrogenation of the C=O bond	-77.5
CSC1CCC(C=O)S1 + ClCl (chlorine) ⇌ CSC1CC(Cl)C(C=O)S1 + Cl (hydrogen chloride)	chlorination of a saturated carbon	-116.0
CSC1CCC(C=O)S1 + C (methane) ⇌ C=O (formaldehyde) + CSC1CCC(C)S1	exchange of groups with methane	43.7
CSC1CCC(C=O)S1 + ClCl (chlorine) ⇌ CSC1(Cl)CCC(C=O)S1 + Cl (hydrogen chloride)	chlorination of a saturated carbon	-115.9